**Calculated conformers (isolated molecules, atoms numbered as in the SMILES, hydrogens last, ±0.004 eV)**

CC(=O)[C@H]1CC[C@H](CN)CN1C(C)(C)C:

conformer: shape, ΔE (eV)
- 1: C1-C2-C4-C5 -64°; C6-C7-C8-N9 174°; C7-C8-N9-H27 174°; C10-N11-C12-C13 46°; C2 on C4 equatorial; C8 on C7 equatorial; C12 on N11 equatorial, 0.000
- 2: C1-C2-C4-C5 -64°; C6-C7-C8-N9 62°; C7-C8-N9-H27 68°; C10-N11-C12-C13 44°; C2 on C4 equatorial; C8 on C7 equatorial; C12 on N11 equatorial, 0.020
- 3: C1-C2-C4-C5 -161°; C6-C7-C8-N9 169°; C7-C8-N9-H27 61°; C10-N11-C12-C13 46°, 0.046
- 4: C1-C2-C4-C5 -74°; C6-C7-C8-N9 63°; C7-C8-N9-H27 -173°; C10-N11-C12-C13 -48°; C2 on C4 equatorial; C8 on C7 equatorial; C12 on N11 equatorial, 0.047
- 5: C1-C2-C4-C5 -63°; C6-C7-C8-N9 -60°; C7-C8-N9-H27 167°; C10-N11-C12-C13 44°; C2 on C4 equatorial; C8 on C7 equatorial; C12 on N11 equatorial, 0.049

CC(=O)[C@H]1CC[C@@H](CN)CN1C(C)(C)C:

- 1: C1-C2-C4-C5 -168°; C6-C7-C8-N9 -173°; C7-C8-N9-H27 -172°; C10-N11-C12-C13 -89°; C2 on C4 axial; C8 on C7 equatorial; C12 on N11 axial, 0.000
- 2: C1-C2-C4-C5 73°; C6-C7-C8-N9 -174°; C7-C8-N9-H27 68°; C10-N11-C12-C13 168°; C2 on C4 axial; C8 on C7 equatorial; C12 on N11 equatorial, 0.021
- 3: C1-C2-C4-C5 85°; C6-C7-C8-N9 -62°; C7-C8-N9-H27 73°; C10-N11-C12-C13 48°; C2 on C4 axial; C8 on C7 equatorial; C12 on N11 equatorial, 0.028
- 4: C1-C2-C4-C5 55°; C6-C7-C8-N9 58°; C7-C8-N9-H27 71°; C10-N11-C12-C13 -77°; C2 on C4 axial; C8 on C7 equatorial; C12 on N11 equatorial, 0.048
- 5: C1-C2-C4-C5 -169°; C6-C7-C8-N9 -63°; C7-C8-N9-H27 69°; C10-N11-C12-C13 70°; C2 on C4 axial; C8 on C7 equatorial; C12 on N11 axial, 0.050

C#Cc1nc(S(C)(=O)=O)[nH]c1C(=O)CF:

- 1: N4-C5-S6-C7 53°; N10-C11-C12-O13 0°; C11-C12-C14-F15 180°, 0.000
- 2: N4-C5-S6-C7 0°; N10-C11-C12-O13 0°; C11-C12-C14-F15 -180°, 0.050
- 3: N4-C5-S6-C7 -52°; N10-C11-C12-O13 -8°; C11-C12-C14-F15 -56°, 0.056
- 4: N4-C5-S6-C7 -52°; N10-C11-C12-O13 -180°; C11-C12-C14-F15 -8°, 0.083

O=CCCCCCC(F)(F)F:

- 1: O1-C2-C3-C4 4°; C2-C3-C4-C5 72°; C3-C4-C5-C6 -180°; C4-C5-C6-C7 -179°; C5-C6-C7-C8 179°, 0.000
- 2: O1-C2-C3-C4 -1°; C2-C3-C4-C5 180°; C3-C4-C5-C6 -180°; C4-C5-C6-C7 -179°; C5-C6-C7-C8 -180°, 0.013
- 3: O1-C2-C3-C4 -6°; C2-C3-C4-C5 -69°; C3-C4-C5-C6 -64°; C4-C5-C6-C7 -175°; C5-C6-C7-C8 -179°, 0.029
- 4: O1-C2-C3-C4 5°; C2-C3-C4-C5 73°; C3-C4-C5-C6 -175°; C4-C5-C6-C7 -63°; C5-C6-C7-C8 -176°, 0.031
- 5: O1-C2-C3-C4 6°; C2-C3-C4-C5 73°; C3-C4-C5-C6 -174°; C4-C5-C6-C7 -57°; C5-C6-C7-C8 -63°, 0.045